Vibrations (computed, gas phase, harmonic):

C[C@@H](C#C[C@H]1CNC[C@@H]([C@H](C)CC(F)(F)F)C1)c1conn1, C15H20F3N3O

Vibrational wavenumbers, cm⁻¹: 2, 5, 21, 32, 45, 58, 74, 106, 114, 133, 167, 175, 195, 210, 233, 239, 244, 286, 288, 315, 338, 375, 380, 399, 443, 454, 469, 478, 508, 528, 543, 550, 572, 583, 634, 650, 686, 692, 731, 771, 812, 850, 853, 874, 888, 890, 914, 948, 971, 975, 983, 997, 1017, 1042, 1044, 1066, 1084, 1097, 1100, 1134, 1137, 1157, 1160, 1172, 1189, 1192, 1200, 1217, 1234, 1262, 1285, 1288, 1294, 1302, 1312, 1325, 1328, 1332, 1337, 1358, 1365, 1380, 1394, 1409, 1411, 1420, 1429, 1431, 1441, 1482, 1486, 1493, 1501, 1504, 1507, 1508, 1512, 1516, 1635, 2308, 2930, 2938, 3020, 3029, 3035, 3040, 3042, 3045, 3051, 3068, 3078, 3089, 3095, 3112, 3122, 3137, 3142, 3142, 3298, 3544
Zero-point energy: 899.8 kJ/mol
Entropy at 298.15 K (vibrations below 60 cm^-1 counted as 60): 642.8 J/(mol K)
Rotational constants (GHz): 0.448, 0.096, 0.090

C[C@H](C#C[C@H]1CNCS1)O[C@H]1C[C@]1(/C=N/O)Sc1ccccc1, C17H20N2O2S2

Vibrational wavenumbers, cm⁻¹: 27, 30, 38, 45, 49, 53, 57, 74, 88, 109, 119, 149, 178, 189, 205, 214, 238, 248, 266, 290, 302, 326, 355, 387, 399, 405, 411, 437, 456, 458, 465, 498, 522, 537, 558, 580, 609, 623, 683, 700, 703, 714, 757, 768, 795, 824, 841, 857, 874, 903, 927, 934, 949, 960, 963, 966, 985, 989, 1006, 1017, 1028, 1044, 1060, 1065, 1081, 1092, 1101, 1118, 1128, 1138, 1146, 1151, 1164, 1175, 1194, 1204, 1229, 1243, 1279, 1289, 1306, 1317, 1320, 1333, 1342, 1345, 1363, 1370, 1404, 1414, 1444, 1472, 1478, 1482, 1491, 1495, 1503, 1508, 1512, 1621, 1630, 1691, 2308, 2992, 3043, 3055, 3064, 3079, 3118, 3131, 3132, 3144, 3145, 3149, 3150, 3182, 3187, 3197, 3201, 3211, 3249, 3513, 3842
Zero-point energy: 903.0 kJ/mol
Entropy at 298.15 K (vibrations below 60 cm^-1 counted as 60): 675.6 J/(mol K)
Rotational constants (GHz): 0.279, 0.195, 0.159